**Calculated geometry (isolated molecules, Å, at the energy minimum)**

c1ccc(C[C@H]2N[C@@H]2c2cccs2)cc1, C13H13NS

Rotational constants (GHz): 1.060, 0.281, 0.249

28
C13H13NS
H 1.034 0.590 -2.262
C -0.092 -2.121 1.366
H 0.713 -3.438 2.954
H 0.288 -1.163 1.690
H 1.771 3.947 1.285
C -1.598 0.124 -0.241
C 2.700 2.683 -0.180
S -1.260 -3.926 -0.010
C 0.324 2.789 0.205
H -2.026 2.118 -0.857
C -1.292 1.340 -1.076
H -0.415 -5.448 1.697
C 1.195 1.323 -1.481
C 1.614 3.209 0.511
H -1.404 1.075 -2.128
C 0.098 1.843 -0.794
C -1.277 -1.234 -0.726
H -0.519 3.205 0.743
H 3.703 3.011 0.052
C 0.143 -3.349 2.043
H -3.149 -1.161 0.088
C 2.487 1.740 -1.180
H 3.325 1.330 -1.726
N -2.679 -0.750 -0.712
H -1.520 0.271 0.831
C -0.432 -4.411 1.408
C -0.843 -2.271 0.231
H -0.887 -1.326 -1.733

c1ccc(O[C@H]2N[C@H]2c2ccccc2)cc1, C14H13NO

Rotational constants (GHz): 0.767, 0.435, 0.351

29
C14H13NO
H -1.478 3.916 -1.597
H 0.597 -1.600 -2.643
C 1.617 -0.106 1.184
C 1.114 -1.954 -0.484
C 1.063 -1.183 -1.758
C -1.392 0.056 -1.397
C 0.564 -0.134 3.356
N 2.306 -1.776 -1.347
C 0.969 -1.293 0.837
H -0.372 -2.820 1.520
H -1.371 -1.021 -1.323
C -0.250 2.170 -1.662
H -3.511 0.179 -1.132
C -2.600 0.741 -1.282
H 0.733 -2.967 -0.510
H -3.583 2.648 -1.259
C 0.126 -1.893 1.774
C 1.413 0.467 2.434
C -0.079 -1.320 3.022
C -1.459 2.837 -1.541
C -2.642 2.126 -1.352
H 1.919 1.388 2.685
O 1.018 0.205 -1.705
H 2.270 0.386 0.478
H 2.901 -1.051 -0.958
H 0.678 2.703 -1.813
H -0.736 -1.801 3.733
C -0.221 0.779 -1.588
H 0.408 0.316 4.326

c1ccc(O[C@H]2N[C@@H]2c2ccccc2)cc1, C14H13NO

Rotational constants (GHz): 1.140, 0.287, 0.242

29
C14H13NO
H -3.472 -0.274 -0.258
H 2.124 3.844 -0.587
C 3.782 1.547 1.294
H -2.942 -4.423 0.704
C -2.857 -1.163 -0.228
C -1.263 -3.443 -0.209
O 0.148 2.264 -0.581
C -2.555 -3.497 0.303
C 3.548 2.720 0.580
C -0.768 -2.252 -0.725
H 0.771 0.045 0.851
H 2.944 -0.318 1.939
C -1.560 -1.103 -0.736
H 4.322 3.471 0.503
C 1.540 0.798 0.775
N -1.899 1.327 -1.392
H -4.357 -2.394 0.681
H 4.735 1.381 1.773
H 0.238 -2.210 -1.123
H -1.597 1.895 -2.175
H -0.179 0.084 -1.949
H -0.642 -4.328 -0.206
C 2.777 0.596 1.387
C 2.324 2.939 -0.033
H -1.254 1.336 0.657
C -0.987 0.170 -1.233
C 1.324 1.975 0.065
C -0.896 1.370 -0.367
C -3.350 -2.356 0.290

c1ccc(O[C@H]2N[C@@H]2c2ccncc2)cc1, C13H12N2O

Rotational constants (GHz): 1.159, 0.283, 0.239

28
C13H12N2O
C -2.759 -0.668 -1.207
C 0.219 2.317 3.102
H -0.133 2.481 0.990
H -0.178 -1.700 -3.883
H -3.471 -0.379 -0.447
H 1.289 1.280 -0.702
H -0.488 3.094 3.363
C -1.400 -0.677 -0.893
C -2.268 -1.393 -3.442
H 0.974 -1.602 0.355
C 0.417 1.974 1.771
H 2.747 -0.400 2.319
C 1.529 0.548 0.059
C 1.299 -0.857 -0.364
N 0.860 1.742 4.122
C 1.740 0.785 3.812
C 2.013 0.368 2.515
H 2.258 0.331 4.647
H -4.253 -1.010 -2.707
O 0.872 -1.086 -1.666
H -2.598 -1.671 -4.433
C -3.199 -1.022 -2.474
C 1.335 0.973 1.462
C -0.914 -1.411 -3.146
C -0.485 -1.052 -1.871
H -1.073 -0.391 0.096
N 2.645 -0.384 -0.227
H 3.024 -0.191 -1.148